## Enthalpies of isomers of C4H10N2O, calculated (isolated molecules, 298.15 K, ±1.4 kJ/mol)

isomer: ΔH relative to the lowest isomer listed (kJ/mol)
- C/N=N/CCOC: 267
- C/N=N/CCCO: 217
- COCCC(=N)N: 114
- COC(=N)CCN: 111
- C[C@H](N)CC(N)=O: 0